# Effects of one substituent (computed, gas phase, 298.15 K, ±0.5 kcal/mol)

## Bond dissociation enthalpy

substituent: molecule | product | bond dissociation enthalpy (kcal/mol)
benzyl: BrCNCCc1ccccc1 | Br[CH]NCCc1ccccc1 + [H] | 97.4
acetyl: CC(=O)CNCBr | CC(=O)CN[CH]Br + [H] | 96.7
vinyl: C=CCNCBr | C=CCN[CH]Br + [H] | 98.1
dimethylamino: CN(C)CNCBr | CN(C)CN[CH]Br + [H] | 97.0
methoxy: COCNCBr | COCN[CH]Br + [H] | 96.7
H: CNCBr | CN[CH]Br + [H] | 97.6
hydroxymethyl: OCCNCBr | OCCN[CH]Br + [H] | 96.9
ethynyl: C#CCNCBr | C#CCN[CH]Br + [H] | 97.6
cyclopropyl: BrCNCC1CC1 | Br[CH]NCC1CC1 + [H] | 97.9
hydroxy: OCNCBr | OCN[CH]Br + [H] | 97.1
tert-butyl: CC(C)(C)CNCBr | CC(C)(C)CN[CH]Br + [H] | 97.2
methylthio: CSCNCBr | CSCN[CH]Br + [H] | 97.6

## Imine formation with methylamine with CN

substituent: molecule | product | reaction enthalpy (kcal/mol)
nitro: O=C(C[N+](=O)[O-])c1cccc(S)c1 | CN=C(C[N+](=O)[O-])c1cccc(S)c1 + O | -2.3
carbamoyl: NC(=O)CC(=O)c1cccc(S)c1 | CN=C(CC(N)=O)c1cccc(S)c1 + O | 0.5
methylthio: CSCC(=O)c1cccc(S)c1 | CN=C(CSC)c1cccc(S)c1 + O | 0.8
ethynyl: C#CCC(=O)c1cccc(S)c1 | C#CCC(=NC)c1cccc(S)c1 + O | -0.7
carboxy: O=C(O)CC(=O)c1cccc(S)c1 | CN=C(CC(=O)O)c1cccc(S)c1 + O | -0.8
aminomethyl: NCCC(=O)c1cccc(S)c1 | CN=C(CCN)c1cccc(S)c1 + O | 1.3
hydroxymethyl: O=C(CCO)c1cccc(S)c1 | CN=C(CCO)c1cccc(S)c1 + O | 0.3
hydroxy: O=C(CO)c1cccc(S)c1 | CN=C(CO)c1cccc(S)c1 + O | -0.3
isopropyl: CC(C)CC(=O)c1cccc(S)c1 | CN=C(CC(C)C)c1cccc(S)c1 + O | 0.4
vinyl: C=CCC(=O)c1cccc(S)c1 | C=CCC(=NC)c1cccc(S)c1 + O | -1.0
mercapto: O=C(CS)c1cccc(S)c1 | CN=C(CS)c1cccc(S)c1 + O | -0.7
acetamido: CC(=O)NCC(=O)c1cccc(S)c1 | CN=C(CNC(C)=O)c1cccc(S)c1 + O | 0.3

## Proton affinity

substituent: molecule | product | proton affinity (kcal/mol)
cyano: CC(=O)NCNCC#N | CC(=O)NC[NH2+]CC#N | 212.4
hydroxy: CC(=O)NCNCO | CC(=O)NC[NH2+]CO | 221.4
acetyl: CC(=O)CNCNC(C)=O | CC(=O)C[NH2+]CNC(C)=O | 226.9
methoxy: COCNCNC(C)=O | COC[NH2+]CNC(C)=O | 225.1
bromo: CC(=O)NCNCBr | CC(=O)NC[NH2+]CBr | 214.0
acetoxy: CC(=O)NCNCOC(C)=O | CC(=O)NC[NH2+]COC(C)=O | 224.3
hydroxymethyl: CC(=O)NCNCCO | CC(=O)NC[NH2+]CCO | 232.1
fluoro: CC(=O)NCNCF | CC(=O)NC[NH2+]CF | 214.0
acetamido: CC(=O)NCNCNC(C)=O | CC(=O)NC[NH2+]CNC(C)=O | 227.8
carbamoyl: CC(=O)NCNCC(N)=O | CC(=O)NC[NH2+]CC(N)=O | 229.5
formyl: CC(=O)NCNCC=O | CC(=O)NC[NH2+]CC=O | 223.8
phenyl: CC(=O)NCNCc1ccccc1 | CC(=O)NC[NH2+]Cc1ccccc1 | 230.6